Computed bond dissociation enthalpies (isolated molecules, 298.15 K, ±2 kJ/mol)

**CC(=O)Nc1ccncc1S(C)(=O)=O**

bond: radicals formed; bond dissociation enthalpy (kJ/mol)
C-C: methyl radical ([CH3]) + CS(=O)(=O)c1cnccc1N[C]=O; 376.0
C-N: acetyl radical (C[C]=O) + CS(=O)(=O)c1cnccc1[NH]; 381.4
C-N: CC([NH])=O + CS(=O)(=O)c1[c]ccnc1; 482.5
C-S: CC(=O)Nc1[c]cncc1 + C[S](=O)=O; 357.0
C-S: CC(=O)Nc1ccncc1[S](=O)=O + methyl radical ([CH3]); 306.5
C-H: [CH2]C(=O)Nc1ccncc1S(C)(=O)=O + hydrogen atom ([H]); 409.5
N-H: CC(=O)[N]c1ccncc1S(C)(=O)=O + hydrogen atom ([H]); 444.5
C-H: CC(=O)Nc1[c]cncc1S(C)(=O)=O + hydrogen atom ([H]); 475.4
C-H: CC(=O)Nc1c[c]ncc1S(C)(=O)=O + hydrogen atom ([H]); 452.5
C-H: CC(=O)Nc1ccn[c]c1S(C)(=O)=O + hydrogen atom ([H]); 452.6
C-H: [CH2]S(=O)(=O)c1cnccc1NC(C)=O + hydrogen atom ([H]); 437.2

**CC(=O)Nc1cnccc1C#N**

C-C: methyl radical ([CH3]) + N#Cc1ccncc1N[C]=O; 375.8
C-N: acetyl radical (C[C]=O) + N#Cc1ccncc1[NH]; 351.3
C-N: CC([NH])=O + N#Cc1[c]cncc1; 470.9
C-C: CC(=O)Nc1[c]ccnc1 + [C]#N; 554.6
C-H: [CH2]C(=O)Nc1cnccc1C#N + hydrogen atom ([H]); 410.1
N-H: CC(=O)[N]c1cnccc1C#N + hydrogen atom ([H]); 417.7
C-H: CC(=O)Nc1[c]nccc1C#N + hydrogen atom ([H]); 453.6
C-H: CC(=O)Nc1cn[c]cc1C#N + hydrogen atom ([H]); 454.6
C-H: CC(=O)Nc1cnc[c]c1C#N + hydrogen atom ([H]); 479.0

**CC(=O)Nc1cnccc1C(=O)O**

C-C: methyl radical ([CH3]) + O=[C]Nc1cnccc1C(=O)O; 373.0
C-N: acetyl radical (C[C]=O) + [NH]c1cnccc1C(=O)O; 359.5
C-N: CC([NH])=O + O=C(O)c1[c]cncc1; 473.7
C-C: CC(=O)Nc1[c]ccnc1 + O=[C]O; 449.9
C-O: CC(=O)Nc1cnccc1[C]=O + hydroxyl radical ([OH]); 461.8
C-H: [CH2]C(=O)Nc1cnccc1C(=O)O + hydrogen atom ([H]); 409.3
N-H: CC(=O)[N]c1cnccc1C(=O)O + hydrogen atom ([H]); 428.8
C-H: CC(=O)Nc1[c]nccc1C(=O)O + hydrogen atom ([H]); 451.0
C-H: CC(=O)Nc1cn[c]cc1C(=O)O + hydrogen atom ([H]); 454.7
C-H: CC(=O)Nc1cnc[c]c1C(=O)O + hydrogen atom ([H]); 475.4
O-H: CC(=O)Nc1cnccc1C([O])=O + hydrogen atom ([H]); 469.0

**CC(=O)Nc1cnccc1C(C)(C)C**

C-C: methyl radical ([CH3]) + CC(C)(C)c1ccncc1N[C]=O; 369.2
C-N: acetyl radical (C[C]=O) + CC(C)(C)c1ccncc1[NH]; 327.3
C-N: CC([NH])=O + CC(C)(C)c1[c]cncc1; 431.9
C-C: CC(=O)Nc1[c]ccnc1 + tert-butyl radical (C[C](C)C); 393.4
C-C: C[C](C)c1ccncc1NC(C)=O + methyl radical ([CH3]); 314.3
C-H: [CH2]C(=O)Nc1cnccc1C(C)(C)C + hydrogen atom ([H]); 409.3
N-H: CC(=O)[N]c1cnccc1C(C)(C)C + hydrogen atom ([H]); 387.6
C-H: CC(=O)Nc1[c]nccc1C(C)(C)C + hydrogen atom ([H]); 446.9
C-H: CC(=O)Nc1cn[c]cc1C(C)(C)C + hydrogen atom ([H]); 451.5
C-H: CC(=O)Nc1cnc[c]c1C(C)(C)C + hydrogen atom ([H]); 462.7
C-H: [CH2]C(C)(C)c1ccncc1NC(C)=O + hydrogen atom ([H]); 412.0

**CC(=O)Nc1cnccc1C(C)=O**

C-C: methyl radical ([CH3]) + CC(=O)c1ccncc1N[C]=O; 372.7
C-N: acetyl radical (C[C]=O) + CC(=O)c1ccncc1[NH]; 360.9
C-N: CC([NH])=O + CC(=O)c1[c]cncc1; 466.8
C-C: CC(=O)Nc1[c]ccnc1 + acetyl radical (C[C]=O); 415.1
C-C: CC(=O)Nc1cnccc1[C]=O + methyl radical ([CH3]); 361.8
C-H: [CH2]C(=O)Nc1cnccc1C(C)=O + hydrogen atom ([H]); 408.9
N-H: CC(=O)[N]c1cnccc1C(C)=O + hydrogen atom ([H]); 426.1
C-H: CC(=O)Nc1[c]nccc1C(C)=O + hydrogen atom ([H]); 450.3
C-H: CC(=O)Nc1cn[c]cc1C(C)=O + hydrogen atom ([H]); 453.7
C-H: CC(=O)Nc1cnc[c]c1C(C)=O + hydrogen atom ([H]); 465.8
C-H: [CH2]C(=O)c1ccncc1NC(C)=O + hydrogen atom ([H]); 405.2

**CC(=O)Nc1cnccc1C(N)=O**

C-C: methyl radical ([CH3]) + NC(=O)c1ccncc1N[C]=O; 372.8
C-N: acetyl radical (C[C]=O) + [NH]c1cnccc1C(N)=O; 343.2
C-N: CC([NH])=O + NC(=O)c1[c]cncc1; 464.2
C-C: CC(=O)Nc1[c]ccnc1 + N[C]=O; 429.1
C-N: CC(=O)Nc1cnccc1[C]=O + amino radical ([NH2]); 419.2
C-H: [CH2]C(=O)Nc1cnccc1C(N)=O + hydrogen atom ([H]); 409.2
N-H: CC(=O)[N]c1cnccc1C(N)=O + hydrogen atom ([H]); 410.4
C-H: CC(=O)Nc1[c]nccc1C(N)=O + hydrogen atom ([H]); 451.7
C-H: CC(=O)Nc1cn[c]cc1C(N)=O + hydrogen atom ([H]); 452.7
C-H: CC(=O)Nc1cnc[c]c1C(N)=O + hydrogen atom ([H]); 460.4
N-H: CC(=O)Nc1cnccc1C([NH])=O + hydrogen atom ([H]); 469.4

**CC(=O)Nc1cnccc1C=O**

C-C: methyl radical ([CH3]) + O=[C]Nc1cnccc1C=O; 374.3
C-N: acetyl radical (C[C]=O) + [NH]c1cnccc1C=O; 360.8
C-N: CC([NH])=O + O=Cc1[c]cncc1; 482.9
C-C: CC(=O)Nc1[c]ccnc1 + formyl radical ([CH]=O); 421.0
C-H: [CH2]C(=O)Nc1cnccc1C=O + hydrogen atom ([H]); 409.0
N-H: CC(=O)[N]c1cnccc1C=O + hydrogen atom ([H]); 425.6
C-H: CC(=O)Nc1[c]nccc1C=O + hydrogen atom ([H]); 451.9
C-H: CC(=O)Nc1cn[c]cc1C=O + hydrogen atom ([H]); 454.1
C-H: CC(=O)Nc1cnc[c]c1C=O + hydrogen atom ([H]); 474.0
C-H: CC(=O)Nc1cnccc1[C]=O + hydrogen atom ([H]); 387.7

**CC(=O)Nc1cnccc1CN**

C-C: methyl radical ([CH3]) + NCc1ccncc1N[C]=O; 368.9
C-N: acetyl radical (C[C]=O) + [NH]c1cnccc1CN; 351.4
C-N: CC([NH])=O + NCc1[c]cncc1; 469.6
C-C: CC(=O)Nc1[c]ccnc1 + [CH2]N; 412.4
C-N: [CH2]c1ccncc1NC(C)=O + amino radical ([NH2]); 326.9
C-H: [CH2]C(=O)Nc1cnccc1CN + hydrogen atom ([H]); 409.4
N-H: CC(=O)[N]c1cnccc1CN + hydrogen atom ([H]); 411.6
C-H: CC(=O)Nc1[c]nccc1CN + hydrogen atom ([H]); 452.5
C-H: CC(=O)Nc1cn[c]cc1CN + hydrogen atom ([H]); 450.5
C-H: CC(=O)Nc1cnc[c]c1CN + hydrogen atom ([H]); 471.1
C-H: CC(=O)Nc1cnccc1[CH]N + hydrogen atom ([H]); 349.8
N-H: CC(=O)Nc1cnccc1C[NH] + hydrogen atom ([H]); 426.8